## Bond dissociation enthalpies of CC(=O)CC(=O)N=[N+]=[N-], calculated (isolated molecules, 298.15 K, from a machine-learned potential, ±0.02 eV)

bond: radicals formed, bond dissociation enthalpy (eV)
C-C: methyl radical ([CH3]) + [N-]=[N+]=NC(=O)C[C]=O, 3.705
C-C: acetyl radical (C[C]=O) + [CH2]C(=O)N=[N+]=[N-], 3.323
C-C: [CH2]C(C)=O + [N-]=[N+]=N[C]=O, 3.559
C-N: CC(=O)C[C]=O + [N]=[N+]=[N-], 3.368
C-H: [CH2]C(=O)CC(=O)N=[N+]=[N-] + hydrogen atom ([H]), 4.174
C-H: CC(=O)[CH]C(=O)N=[N+]=[N-] + hydrogen atom ([H]), 3.967